**Computed electron affinities of radicals (gas phase, 298.15 K, ±0.02 eV)**

{"radical": "CC(C)C1CCC[C](C(=O)O)NC1", "anion": "CC(C)C1CCC[C-](C(=O)O)NC1", "electron_affinity_ev": 1.017}
{"radical": "CC(C)C1CCCC(C([O])=O)NC1", "anion": "CC(C)C1CCCC(C(=O)[O-])NC1", "electron_affinity_ev": 3.594}
{"radical": "CC(C)C1CCCC(C)N1CC[O]", "anion": "CC(C)C1CCCC(C)N1CC[O-]", "electron_affinity_ev": 1.734}